## Conformers (calculated, gas phase, atoms numbered as in the SMILES, hydrogens last, machine-learned potential, ±0.1 kcal/mol)

### NCC(=O)c1cccs1

conformer	shape	ΔE (kcal/mol)
1	H10-N1-C2-C3 62°; N1-C2-C3-O4 4°; C2-C3-C5-C6 1°	0.00
2	H10-N1-C2-C3 56°; N1-C2-C3-O4 0°; C2-C3-C5-C6 180°	0.77
3	H10-N1-C2-C3 148°; N1-C2-C3-O4 -15°; C2-C3-C5-C6 -2°	1.00
4	H10-N1-C2-C3 26°; N1-C2-C3-O4 -14°; C2-C3-C5-C6 175°	1.61
5	H10-N1-C2-C3 178°; N1-C2-C3-O4 125°; C2-C3-C5-C6 1°	2.50

### NCCC(=O)B(O)O

conformer	shape	ΔE (kcal/mol)
1	H9-N1-C2-C3 -175°; N1-C2-C3-C4 80°; C2-C3-C4-O5 132°; C3-C4-B6-O7 -175°; C4-B6-O7-H15 -1°; hydrogen bond O7-H···O5 2.18 Å; hydrogen bond O8-H···N1 1.78 Å	0.00
2	H9-N1-C2-C3 170°; N1-C2-C3-C4 -73°; C2-C3-C4-O5 93°; C3-C4-B6-O7 177°; C4-B6-O7-H15 0°; hydrogen bond O7-H···O5 2.26 Å	3.93
3	H9-N1-C2-C3 -175°; N1-C2-C3-C4 178°; C2-C3-C4-O5 107°; C3-C4-B6-O7 -2°; C4-B6-O7-H15 -179°; hydrogen bond O8-H···O5 2.25 Å	4.04
4	H9-N1-C2-C3 46°; N1-C2-C3-C4 60°; C2-C3-C4-O5 82°; C3-C4-B6-O7 178°; C4-B6-O7-H15 0°; hydrogen bond O7-H···O5 2.25 Å	4.51
5	H9-N1-C2-C3 -70°; N1-C2-C3-C4 -57°; C2-C3-C4-O5 -119°; C3-C4-B6-O7 -131°; C4-B6-O7-H15 -178°	9.53

### NCCC(=O)CCl

conformer	shape	ΔE (kcal/mol)
1	H8-N1-C2-C3 77°; N1-C2-C3-C4 -64°; C2-C3-C4-O5 -10°; C3-C4-C6-Cl7 34°	0.00
2	H8-N1-C2-C3 -180°; N1-C2-C3-C4 51°; C2-C3-C4-O5 -130°; C3-C4-C6-Cl7 50°	0.36
3	H8-N1-C2-C3 169°; N1-C2-C3-C4 -64°; C2-C3-C4-O5 -75°; C3-C4-C6-Cl7 53°	1.01
4	H8-N1-C2-C3 61°; N1-C2-C3-C4 -68°; C2-C3-C4-O5 0°; C3-C4-C6-Cl7 -40°	1.13

### NCCC(=O)CF

conformer	shape	ΔE (kcal/mol)
1	H8-N1-C2-C3 -61°; N1-C2-C3-C4 66°; C2-C3-C4-O5 4°; C3-C4-C6-F7 1°	0.00
2	H8-N1-C2-C3 61°; N1-C2-C3-C4 48°; C2-C3-C4-O5 -121°; C3-C4-C6-F7 25°	0.32
3	H8-N1-C2-C3 177°; N1-C2-C3-C4 -175°; C2-C3-C4-O5 3°; C3-C4-C6-F7 2°	0.75
4	H8-N1-C2-C3 167°; N1-C2-C3-C4 64°; C2-C3-C4-O5 14°; C3-C4-C6-F7 -173°	0.93
5	H8-N1-C2-C3 -60°; N1-C2-C3-C4 178°; C2-C3-C4-O5 0°; C3-C4-C6-F7 -2°	1.20

### NCCC(=O)Oc1ccccc1

conformer	shape	ΔE (kcal/mol)
1	H13-N1-C2-C3 -75°; N1-C2-C3-C4 65°; C2-C3-C4-O5 4°; C3-C4-O6-C7 179°; C4-O6-C7-C8 96°	0.00
2	H13-N1-C2-C3 60°; N1-C2-C3-C4 -65°; C2-C3-C4-O5 -4°; C3-C4-O6-C7 -180°; C4-O6-C7-C8 -62°	0.66
3	H13-N1-C2-C3 -176°; N1-C2-C3-C4 53°; C2-C3-C4-O5 -123°; C3-C4-O6-C7 -172°; C4-O6-C7-C8 -120°	1.11
4	H13-N1-C2-C3 69°; N1-C2-C3-C4 177°; C2-C3-C4-O5 -5°; C3-C4-O6-C7 178°; C4-O6-C7-C8 122°	1.66
5	H13-N1-C2-C3 -64°; N1-C2-C3-C4 -65°; C2-C3-C4-O5 78°; C3-C4-O6-C7 175°; C4-O6-C7-C8 -83°	1.67

### NCCC(=O)S

conformer	shape	ΔE (kcal/mol)
1	H7-N1-C2-C3 169°; N1-C2-C3-C4 67°; C2-C3-C4-O5 2°; C3-C4-S6-H13 -180°	0.00
2	H7-N1-C2-C3 62°; N1-C2-C3-C4 -64°; C2-C3-C4-O5 -11°; C3-C4-S6-H13 178°	0.66
3	H7-N1-C2-C3 74°; N1-C2-C3-C4 -66°; C2-C3-C4-O5 -4°; C3-C4-S6-H13 -2°	0.73
4	H7-N1-C2-C3 -62°; N1-C2-C3-C4 -65°; C2-C3-C4-O5 80°; C3-C4-S6-H13 175°	1.12
5	H7-N1-C2-C3 174°; N1-C2-C3-C4 -176°; C2-C3-C4-O5 8°; C3-C4-S6-H13 -178°	1.53